Reaction thermochemistry, calculated (isolated molecules, 298.15 K, from a machine-learned potential, ±3 kJ/mol)

reaction	heat of reaction (kJ/mol)	Gibbs energy of reaction (kJ/mol)
COC(=O)CNC(=O)OCCN + ClCl -> COC(=O)CNC(=O)OC(Cl)CN + Cl	-134.9	-136.6
COC(=O)CNC(=O)OCCN + C -> CCOC(=O)NCC(=O)OC + CN	18.1	3.6
COC(=O)CNC(=O)OCCN + O -> COC(=O)CN + NCCOC(=O)O	30.3	17.5
COC(=O)CNC(=O)OCCN + ClCl -> COC(=O)C(Cl)NC(=O)OCCN + Cl	-117.0	-118.8
COC(=O)CNC(=O)OCCO + C -> CCOC(=O)NCC(=O)OC + CO	24.7	10.3
COC(=O)CNC(=O)OCCO + ClCl -> O=C(CNC(=O)OCCO)OCCl + Cl	-110.7	-105.7
COC(=O)CNC(=O)OCCO + C -> CCO + COC(=O)CNC(=O)OC	24.4	8.0
COC(=O)CNC(=O)OCCO -> COC(=O)CNC(=O)OCC=O + [H][H]	84.8	45.6
COC(=O)CNC(=O)OCF + C -> CCNC(=O)OCF + COC=O	34.4	25.1
COC(=O)CNC(=O)OCF + O -> CO + O=C(O)CNC(=O)OCF	22.2	16.9
COC(=O)CNC(=O)OCF + ClCl -> COC(=O)CNC(=O)OC(F)Cl + Cl	-119.3	-116.4
COC(=O)CNC(=O)OCF + O -> COC(=O)CN + O=C(O)OCF	37.8	31.2
COC(=O)CNC(=O)OCN + O -> CO + NCOC(=O)NCC(=O)O	36.9	31.1
COC(=O)CNC(=O)OCN + ClCl -> COC(=O)CNC(=O)OC(N)Cl + Cl	-121.8	-120.0
COC(=O)CNC(=O)OCN + C -> CCNC(=O)OCN + COC=O	43.6	32.6
COC(=O)CNC(=O)OCN + ClCl -> COC(=O)C(Cl)NC(=O)OCN + Cl	-108.8	-107.1
COC(=O)CNC(=O)OCNC(C)=O + ClCl -> COC(=O)CNC(=O)OC(Cl)NC(C)=O + Cl	-116.6	-113.8
COC(=O)CNC(=O)OCNC(C)=O + O -> CC(=O)NCOC(=O)O + COC(=O)CN	40.4	28.1
COC(=O)CNC(=O)OCNC(C)=O + C -> CC + COC(=O)CNC(=O)OCNC=O	34.2	32.7
COC(=O)CNC(=O)OCNC(C)=O + ClCl -> COC(=O)CNC(=O)OCNC(=O)CCl + Cl	-120.7	-109.3
COC(=O)CNC(=O)OCO + O -> COC(=O)CN + O=C(O)OCO	36.1	29.6
COC(=O)CNC(=O)OCO -> COC(=O)CNC(=O)OC=O + [H][H]	57.2	18.1
COC(=O)CNC(=O)OCO + O -> COC(=O)CNC(=O)O + OCO	15.4	9.2
COC(=O)CNC(=O)OCO + C -> CCNC(=O)OCO + COC=O	34.6	25.3
COC(=O)CNC(=O)OCOC(C)=O + C -> CNC(=O)OCOC(C)=O + COC(C)=O	13.3	-2.7
COC(=O)CNC(=O)OCOC(C)=O + O -> CC(=O)OCO + COC(=O)CNC(=O)O	-6.5	-13.5
COC(=O)CNC(=O)OCOC(C)=O + O -> CC(=O)OCOC(=O)O + COC(=O)CN	36.8	27.9
COC(=O)CNC(=O)OCOC(C)=O + O -> CC(=O)O + COC(=O)CNC(=O)OCO	-7.8	-13.3
COC(=O)CNC(=O)OCS(C)(=O)=O + C -> CCNC(=O)OCS(C)(=O)=O + COC=O	39.7	24.1
COC(=O)CNC(=O)OCS(C)(=O)=O + C -> CNC(=O)OCS(C)(=O)=O + COC(C)=O	19.2	-2.4
COC(=O)CNC(=O)OCS(C)(=O)=O + O -> CO + CS(=O)(=O)COC(=O)NCC(=O)O	25.3	16.6
COC(=O)CNC(=O)OCS(C)(=O)=O + ClCl -> COC(=O)CNC(=O)OCS(=O)(=O)CCl + Cl	-82.3	-85.8